**Computed electron affinities of radicals (gas phase, 298.15 K, ±0.5 kcal/mol)**

| radical | anion | electron affinity (kcal/mol) |
| --- | --- | --- |
| CC(C)c1ccc(C[O])nn1 | CC(C)c1ccc(C[O-])nn1 | 55.0 |
| [NH]C(=O)c1cscc1Br | [NH-]C(=O)c1cscc1Br | 73.1 |